## Geometry, computed (gas phase, Å, at the energy minimum)

### Cc1ncccc1F, C6H6FN

Rotational constants (GHz): 3.285, 2.293, 1.362

14
Cc1ncccc1F C6H6FN
N 0.37 1.24 0.36
F -0.89 -1.69 -1.26
C 0.21 -1.52 0.81
H -0.31 0.66 -2.67
C 0.87 0.68 1.47
C -0.79 1.07 -1.78
H 1.33 1.36 2.17
H -0.62 2.14 -1.74
C 0.82 -0.68 1.74
H -1.85 0.86 -1.86
H 0.14 -2.58 0.95
C -0.30 -0.92 -0.32
C -0.22 0.45 -0.54
H 1.24 -1.07 2.65

### Cc1ncccc1N(C)C, C8H12N2

Rotational constants (GHz): 2.150, 1.192, 0.839

22
Cc1ncccc1N(C)C C8H12N2
C 0.07 -2.15 1.07
H -2.17 2.44 0.04
C 1.64 2.41 -0.17
H -1.87 -2.35 -0.67
C -1.88 1.44 -0.28
H 2.15 3.35 -0.30
H -2.38 0.69 0.33
N -0.56 -1.08 0.33
N 0.31 2.44 -0.32
H 0.88 -2.65 0.51
H -0.68 -2.90 1.30
H 0.48 -1.77 2.01
H 2.14 -0.83 0.58
H -0.37 -2.03 -1.56
C -0.39 1.31 -0.15
H -1.63 -0.79 -1.46
C 2.33 1.26 0.17
C -1.13 -1.58 -0.91
H -2.20 1.32 -1.31
C 0.24 0.08 0.16
C 1.62 0.08 0.33
H 3.40 1.29 0.30

### Cc1ncccc1Oc1ccccc1, C12H11NO

Rotational constants (GHz): 1.694, 0.423, 0.411

25
Cc1ncccc1Oc1ccccc1 C12H11NO
O -1.25 0.48 -0.30
H -2.41 -1.84 -0.53
H -1.02 2.60 -1.66
C 0.95 -0.11 -1.15
C 0.92 2.29 -2.56
H 2.87 1.72 -3.28
H 1.18 0.98 1.52
C -0.13 0.75 -1.05
H -1.03 -3.21 3.30
C 2.03 1.45 -2.66
C 2.03 0.25 -1.95
H -2.34 -3.64 1.23
H -0.35 1.78 1.85
H 0.52 0.95 3.16
H 2.88 -0.41 -2.02
C -1.09 -2.46 2.51
C -1.82 -2.71 1.36
C 0.26 0.92 2.11
N -0.43 -1.32 2.75
C -0.47 -0.36 1.82
C -1.86 -1.72 0.39
H 0.91 3.23 -3.10
H 0.96 -1.04 -0.60
C -1.17 -0.54 0.62
C -0.16 1.95 -1.76

### Cc1ncccc1[Si](C)(C)C, C9H15NSi

Rotational constants (GHz): 1.507, 0.717, 0.576

26
Cc1ncccc1[Si](C)(C)C C9H15NSi
H -2.36 -0.35 -1.88
C 0.82 0.17 -2.32
H -0.63 2.80 0.35
C -0.18 -0.46 0.54
C 2.35 -0.28 0.71
Si -0.31 0.71 -0.93
H 3.07 -0.32 1.53
H 0.68 -0.88 -2.55
H 1.87 0.33 -2.09
C -1.35 -1.03 1.06
H -2.31 -0.82 0.61
H 0.06 -2.80 3.57
N 1.09 -1.62 2.24
H -0.02 3.13 -1.27
H -2.79 0.99 -0.81
C 1.02 -0.80 1.19
C -2.07 0.65 -1.56
H -2.18 -2.33 2.57
C -0.04 -2.14 2.71
C 0.07 2.46 -0.42
H 2.29 0.74 0.34
H -2.17 1.31 -2.42
H 1.08 2.57 -0.01
H 0.58 0.74 -3.22
C -1.29 -1.88 2.16
H 2.73 -0.91 -0.10

### ClCc1cccnc1-c1ccco1, C10H8ClNO

Rotational constants (GHz): 0.937, 0.668, 0.417

21
ClCc1cccnc1-c1ccco1 C10H8ClNO
C -1.57 1.36 -0.79
C 0.74 -1.11 2.12
H -2.22 0.86 -0.08
C -0.37 0.54 -1.16
H 2.72 -1.46 -2.16
H 1.66 -1.65 1.96
C 1.84 -0.88 -1.91
N 1.44 -0.96 -0.65
H 1.55 -0.09 -3.89
C 1.19 -0.12 -2.87
C 0.07 0.59 -2.48
H -0.47 1.21 -3.19
C 0.01 -0.94 3.33
H -1.90 0.20 3.58
H 0.25 -1.33 4.30
C 0.36 -0.26 -0.26
O -1.06 0.13 1.69
C 0.06 -0.43 1.15
Cl -1.08 2.90 -0.01
H -2.13 1.63 -1.68
C -1.07 -0.19 3.01